Enthalpies of isomers, calculated (gas phase, 298.15 K):

C5H12N4OS (±0.9 kJ/mol):

| isomer | ΔH relative to the lowest isomer listed (kJ/mol) |
| --- | --- |
| NN[C@H]1CSCN[C@@H]1C(N)=O | 0.0 |
| NN[C@H]1CSCN[C@H]1C(N)=O | 5.2 |

C8H12O4S (±2 kJ/mol):

| isomer | ΔH relative to the lowest isomer listed (kJ/mol) |
| --- | --- |
| CC(=O)CC(=O)/C=C/[C@H](O)[S@@](C)=O | 0.0 |
| C[S@](=O)[C@@H](O)[C@H](O)Cc1ccco1 | 0.5 |
| C[S@](=O)C[C@@H](O)[C@H](O)c1ccco1 | 8.7 |
| C#CC[C@H](CS(C)(=O)=O)OC(C)=O | 22.2 |
| CC#C[C@H](CS(C)(=O)=O)OC(C)=O | 22.7 |
| CO[C@](O)(Cc1ccco1)[S@@](C)=O | 25.4 |
| C=C(CO/C=C/[S@](C)=O)CC(=O)O | 35.8 |
| C#CCC[C@H](OC(C)=O)S(C)(=O)=O | 36.5 |
| C=C(CO/C=C\CC(=O)O)[S@](C)=O | 41.8 |
| C=C(CO/C=C/S(C)(=O)=O)C(C)=O | 45.4 |
| C=C(CO/C=C\OC(C)=O)[S@](C)=O | 88.2 |
| C=C(CO/C=C/S(C)(=O)=O)[C@H]1CO1 | 174.1 |

C7H16N4O3S (±1 kJ/mol):

| isomer | ΔH relative to the lowest isomer listed (kJ/mol) |
| --- | --- |
| CC(=O)[C@H]1CNC[C@H](NN)[C@@H]1S(N)(=O)=O | 0.0 |
| CC(=O)[C@H]1CNC[C@@H](NN)[C@@H]1S(N)(=O)=O | 4.2 |
| CC(=O)[C@H]1CNC[C@H](NN)[C@H]1S(N)(=O)=O | 8.1 |
| CC(=O)[C@H]1CNC[C@@H](NN)[C@H]1S(N)(=O)=O | 13.8 |

C8H13NO3S (±2 kJ/mol):

| isomer | ΔH relative to the lowest isomer listed (kJ/mol) |
| --- | --- |
| NC(=O)[C@H]1CCC[C@H](C(=O)O)CS1 | 0.0 |
| COC(=O)C1(C(N)=O)CCSCC1 | 23.9 |
| CC(C)[C@H]1C(=O)NC(=O)[C@@H]1[S@@](C)=O | 71.3 |
| C=C[C@H]1CCN(S(C)(=O)=O)C(=O)C1 | 162.2 |
| CC(C)(C)c1coc(S(C)(=O)=O)n1 | 196.4 |

C17H28N2S (±1.3 kJ/mol):

| isomer | ΔH relative to the lowest isomer listed (kJ/mol) |
| --- | --- |
| C(=N/C1CCCC1)/[C@H]1CCC[C@H]2CC[C@H]3NCS[C@@H]3[C@H]21 | 0.0 |
| C(=N/C1CCCC1)/[C@H]1CCC[C@H]2CC[C@H]3NCS[C@@H]3[C@@H]21 | 12.4 |
| C(=N/C1CCCC1)/[C@H]1CCC[C@@H]2CC[C@H]3NCS[C@@H]3[C@@H]21 | 19.8 |
| C(=N/C1CCCC1)/[C@H]1CCC[C@H]2CC[C@H]3NCS[C@H]3[C@H]21 | 25.3 |

C8H12O3S (±0.9 kJ/mol):

| isomer | ΔH relative to the lowest isomer listed (kJ/mol) |
| --- | --- |
| C=CCC(=O)/C=C/CS(C)(=O)=O | 0.0 |
| C=CCC(=O)/C=C\CS(C)(=O)=O | 1.3 |